## Calculated proton affinities (gas phase, 298.15 K, ±0.5 kcal/mol)

### CNc1ncno1

ion formed,atom,proton affinity (kcal/mol)
CNc1[nH+]cno1,N,211.3
CNc1nc[nH+]o1,N,207.0
C[NH2+]c1ncno1,N,189.6

### CS(=O)C1=NNCC1

ion formed,atom,proton affinity (kcal/mol)
CS(=[OH+])C1=NNCC1,O,214.7
CS(=O)C1=[NH+]NCC1,N,212.9
CS(=O)C1=N[NH2+]CC1,N,209.1

### C#Cc1ccncc1

ion formed,atom,proton affinity (kcal/mol)
C#Cc1cc[nH+]cc1,N,222.1

### C1NCC2CCC2O1

ion formed,atom,proton affinity (kcal/mol)
C1[NH2+]CC2CCC2O1,N,221.9

### NNc1csnn1

ion formed,atom,proton affinity (kcal/mol)
NNc1cs[nH+]n1,N,210.3
[NH3+]Nc1csnn1,N,206.4
N[NH2+]c1csnn1,N,200.1

### O=C(O)c1ccccn1

ion formed,atom,proton affinity (kcal/mol)
O=C(O)c1cccc[nH+]1,N,218.2
OC(=[OH+])c1ccccn1,O,201.9

### CC(C)n1ccc(F)n1

ion formed,atom,proton affinity (kcal/mol)
CC(C)n1ccc(F)[nH+]1,N,213.3

### OC=Cc1ccco1

ion formed,atom,proton affinity (kcal/mol)
[OH2+]C=Cc1ccco1,O,185.1

### CC(=O)C1CCC(O)C1

ion formed,atom,proton affinity (kcal/mol)
CC(=[OH+])C1CCC(O)C1,O,215.7

### OCSCC(F)(F)F

ion formed,atom,proton affinity (kcal/mol)
OC[SH+]CC(F)(F)F,S,185.1
[OH2+]CSCC(F)(F)F,O,184.2

### BCC(=O)O

ion formed,atom,proton affinity (kcal/mol)
BCC(O)=[OH+],O,191.0